Conformers of CC(=O)CC/C(CCO)=N/O, computed (gas phase, atoms numbered as in the SMILES, hydrogens last, ±0.4 kJ/mol):

conformer	shape	energy above the lowest (kJ/mol)
1	C1-C2-C4-C5 164°; C2-C4-C5-C6 -63°; C4-C5-C6-C7 157°; C5-C6-C7-C8 -92°; C6-C7-C8-O9 64°; hydrogen bond O9-H···O3 1.96 Å	0.00
2	C1-C2-C4-C5 82°; C2-C4-C5-C6 61°; C4-C5-C6-C7 74°; C5-C6-C7-C8 -106°; C6-C7-C8-O9 71°; hydrogen bond O9-H···O3 1.88 Å	7.73
3	C1-C2-C4-C5 -152°; C2-C4-C5-C6 69°; C4-C5-C6-C7 179°; C5-C6-C7-C8 -90°; C6-C7-C8-O9 -56°; hydrogen bond O9-H···O11 2.05 Å	14.72
4	C1-C2-C4-C5 -151°; C2-C4-C5-C6 69°; C4-C5-C6-C7 179°; C5-C6-C7-C8 -100°; C6-C7-C8-O9 62°	15.66
5	C1-C2-C4-C5 179°; C2-C4-C5-C6 180°; C4-C5-C6-C7 -177°; C5-C6-C7-C8 97°; C6-C7-C8-O9 -177°	21.85